Conformers, calculated (gas phase, atoms numbered as in the SMILES, hydrogens last, from a machine-learned potential, ±0.1 kcal/mol)

O/N=C/[C@H](O)C[C@H]1CC[C@H]([C@H](Cl)OC(F)(F)F)S1:

conformer: shape | ΔE (kcal/mol)
1: H19-O1-N2-C3 -179°; N2-C3-C4-O5 -3°; C3-C4-O5-H22 9°; C3-C4-C6-C7 178°; C4-C6-C7-C8 61°; hydrogen bond O5-H···N2 2.06 Å | 0.00
2: H19-O1-N2-C3 -177°; N2-C3-C4-O5 -1°; C3-C4-O5-H22 5°; C3-C4-C6-C7 65°; C4-C6-C7-C8 170°; hydrogen bond O5-H···N2 2.05 Å | 0.14
3: H19-O1-N2-C3 -180°; N2-C3-C4-O5 -1°; C3-C4-O5-H22 6°; C3-C4-C6-C7 -179°; C4-C6-C7-C8 65°; hydrogen bond O5-H···N2 2.06 Å | 0.34
4: H19-O1-N2-C3 179°; N2-C3-C4-O5 -117°; C3-C4-O5-H22 59°; C3-C4-C6-C7 177°; C4-C6-C7-C8 61° | 0.60
5: H19-O1-N2-C3 -180°; N2-C3-C4-O5 -3°; C3-C4-O5-H22 13°; C3-C4-C6-C7 55°; C4-C6-C7-C8 70°; hydrogen bond O5-H···N2 2.08 Å | 0.79

O/N=C/[C@H](O)C[C@@H]1CC[C@H]([C@H](Cl)OC(F)(F)F)S1:

1: H19-O1-N2-C3 180°; N2-C3-C4-O5 -2°; C3-C4-O5-H22 7°; C3-C4-C6-C7 -176°; C4-C6-C7-C8 -178°; hydrogen bond O5-H···N2 2.06 Å | 0.00
2: H19-O1-N2-C3 179°; N2-C3-C4-O5 -118°; C3-C4-O5-H22 65°; C3-C4-C6-C7 -180°; C4-C6-C7-C8 -179° | 0.30
3: H19-O1-N2-C3 180°; N2-C3-C4-O5 -120°; C3-C4-O5-H22 65°; C3-C4-C6-C7 -180°; C4-C6-C7-C8 179° | 0.56
4: H19-O1-N2-C3 -180°; N2-C3-C4-O5 -2°; C3-C4-O5-H22 7°; C3-C4-C6-C7 -172°; C4-C6-C7-C8 -72°; hydrogen bond O5-H···N2 2.05 Å | 0.58
5: H19-O1-N2-C3 -180°; N2-C3-C4-O5 -2°; C3-C4-O5-H22 8°; C3-C4-C6-C7 -170°; C4-C6-C7-C8 -77°; hydrogen bond O5-H···N2 2.04 Å | 0.99

O/N=C/[C@H](O)C[C@@H]1CC[C@H]([C@@H](Cl)OC(F)(F)F)S1:

1: H19-O1-N2-C3 -180°; N2-C3-C4-O5 -2°; C3-C4-O5-H22 6°; C3-C4-C6-C7 -171°; C4-C6-C7-C8 -72°; hydrogen bond O5-H···N2 2.04 Å | 0.00
2: H19-O1-N2-C3 -179°; N2-C3-C4-O5 -121°; C3-C4-O5-H22 63°; C3-C4-C6-C7 -60°; C4-C6-C7-C8 -61° | 0.70
3: H19-O1-N2-C3 180°; N2-C3-C4-O5 -116°; C3-C4-O5-H22 58°; C3-C4-C6-C7 -175°; C4-C6-C7-C8 -74° | 0.90
4: H19-O1-N2-C3 179°; N2-C3-C4-O5 -117°; C3-C4-O5-H22 63°; C3-C4-C6-C7 178°; C4-C6-C7-C8 178° | 1.13
5: H19-O1-N2-C3 -179°; N2-C3-C4-O5 -2°; C3-C4-O5-H22 8°; C3-C4-C6-C7 -168°; C4-C6-C7-C8 -73°; hydrogen bond O5-H···N2 2.03 Å | 1.78

O/N=C/[C@H](O)C[C@@H]1CCCCN1:

1: H13-O1-N2-C3 -180°; N2-C3-C4-O5 144°; C3-C4-O5-H16 -90°; C3-C4-C6-C7 66°; C4-C6-C7-C8 -172°; C6 on C7 equatorial; hydrogen bond O5-H···N12 1.89 Å | 0.00
2: H13-O1-N2-C3 -177°; N2-C3-C4-O5 -128°; C3-C4-O5-H16 -154°; C3-C4-C6-C7 177°; C4-C6-C7-C8 54°; C6 on C7 equatorial; hydrogen bond O5-H···N12 1.92 Å | 0.10
3: H13-O1-N2-C3 177°; N2-C3-C4-O5 13°; C3-C4-O5-H16 -75°; C3-C4-C6-C7 61°; C4-C6-C7-C8 -174°; C6 on C7 equatorial; hydrogen bond O5-H···N12 1.97 Å | 2.05
4: H13-O1-N2-C3 179°; N2-C3-C4-O5 -116°; C3-C4-O5-H16 58°; C3-C4-C6-C7 175°; C4-C6-C7-C8 178°; C6 on C7 equatorial | 2.65

O/N=C\[C@H](O)C[C@H]1CCCCN1:

1: H13-O1-N2-C3 -17°; N2-C3-C4-O5 38°; C3-C4-O5-H16 -157°; C3-C4-C6-C7 -177°; C4-C6-C7-C8 169°; C6 on C7 equatorial; hydrogen bond O1-H···O5 1.76 Å; hydrogen bond O5-H···N12 1.84 Å | 0.00
2: H13-O1-N2-C3 178°; N2-C3-C4-O5 -138°; C3-C4-O5-H16 70°; C3-C4-C6-C7 -61°; C4-C6-C7-C8 178°; C6 on C7 equatorial | 0.33
3: H13-O1-N2-C3 180°; N2-C3-C4-O5 -60°; C3-C4-O5-H16 57°; C3-C4-C6-C7 179°; C4-C6-C7-C8 62°; C6 on C7 equatorial; hydrogen bond O5-H···O1 2.08 Å | 0.45
4: H13-O1-N2-C3 -28°; N2-C3-C4-O5 -143°; C3-C4-O5-H16 63°; C3-C4-C6-C7 -57°; C4-C6-C7-C8 -178°; C6 on C7 equatorial; hydrogen bond O1-H···N12 1.82 Å | 0.48
5: H13-O1-N2-C3 -177°; N2-C3-C4-O5 50°; C3-C4-O5-H16 -53°; C3-C4-C6-C7 -51°; C4-C6-C7-C8 -176°; C6 on C7 equatorial; hydrogen bond O5-H···O1 2.00 Å | 0.97

O/N=C\[C@H](O)Cc1cccc(C(O)(F)F)c1:

1: H17-O1-N2-C3 177°; N2-C3-C4-O5 -161°; C3-C4-O5-H20 180°; C3-C4-C6-C7 -178°; C4-C6-C7-C8 82° | 0.00
2: H17-O1-N2-C3 -179°; N2-C3-C4-O5 -61°; C3-C4-O5-H20 57°; C3-C4-C6-C7 -64°; C4-C6-C7-C8 -72°; hydrogen bond O5-H···O1 2.09 Å | 0.35
3: H17-O1-N2-C3 -180°; N2-C3-C4-O5 -60°; C3-C4-O5-H20 57°; C3-C4-C6-C7 -62°; C4-C6-C7-C8 108°; hydrogen bond O5-H···O1 2.08 Å | 0.36
4: H17-O1-N2-C3 176°; N2-C3-C4-O5 -159°; C3-C4-O5-H20 -74°; C3-C4-C6-C7 63°; C4-C6-C7-C8 -87° | 0.44
5: H17-O1-N2-C3 -177°; N2-C3-C4-O5 51°; C3-C4-O5-H20 -52°; C3-C4-C6-C7 -61°; C4-C6-C7-C8 -85°; hydrogen bond O5-H···O1 1.99 Å | 0.77